Computed proton affinities (isolated molecules, 298.15 K, machine-learned potential, ±1.9 kJ/mol)

**N#CCCC(O)C#N**

ion formed: atom; proton affinity (kJ/mol)
N#CC(O)CCC#[NH+]: N; 795.8
N#CCCC(O)C#[NH+]: N; 776.8
N#CCCC([OH2+])C#N: O; 735.6

**CCC(=O)CC(C)=O**

CCC(=O)CC(C)=[OH+]: O; 873.3
CCC(=[OH+])CC(C)=O: O; 873.0

**NCc1ccccn1 (2-aminomethylpyridine)**

NCc1cccc[nH+]1: N; 979.9
[NH3+]Cc1ccccn1: N; 954.9